**Conformers, calculated (isolated molecules, atoms numbered as in the SMILES, hydrogens last, ±0.1 kcal/mol)**

CNc1nc(B(O)O)no1

conformer	shape	ΔE (kcal/mol)
1	C1-N2-C3-N4 -166°; N4-C5-B6-O7 179°; C5-B6-O7-H15 0°; C5-B6-O8-H16 -180°	0.00
2	C1-N2-C3-N4 -14°; N4-C5-B6-O7 3°; C5-B6-O7-H15 -180°; C5-B6-O8-H16 -180°	5.37

O=C(CCCl)NCF

conformer	shape	ΔE (kcal/mol)
1	O1-C2-C3-C4 -5°; C2-C3-C4-Cl5 -180°; O1-C2-N6-C7 -10°; C2-N6-C7-F8 -89°	0.00
2	O1-C2-C3-C4 -2°; C2-C3-C4-Cl5 180°; O1-C2-N6-C7 168°; C2-N6-C7-F8 -75°	0.88
3	O1-C2-C3-C4 65°; C2-C3-C4-Cl5 69°; O1-C2-N6-C7 -178°; C2-N6-C7-F8 -81°	1.27
4	O1-C2-C3-C4 -26°; C2-C3-C4-Cl5 -74°; O1-C2-N6-C7 -168°; C2-N6-C7-F8 71°	1.61
5	O1-C2-C3-C4 16°; C2-C3-C4-Cl5 74°; O1-C2-N6-C7 -174°; C2-N6-C7-F8 78°	2.02

NC(=O)/C=C/CCO

conformer	shape	ΔE (kcal/mol)
1	H9-N1-C2-O3 -6°; N1-C2-C4-C5 -178°; C4-C5-C6-C7 107°; C5-C6-C7-O8 -65°; C6-C7-O8-H17 59°	0.00
2	H9-N1-C2-O3 -174°; N1-C2-C4-C5 -178°; C4-C5-C6-C7 116°; C5-C6-C7-O8 64°; C6-C7-O8-H17 -74°	1.25
3	H9-N1-C2-O3 176°; N1-C2-C4-C5 -180°; C4-C5-C6-C7 -5°; C5-C6-C7-O8 64°; C6-C7-O8-H17 59°	1.40
4	H9-N1-C2-O3 2°; N1-C2-C4-C5 -179°; C4-C5-C6-C7 118°; C5-C6-C7-O8 180°; C6-C7-O8-H17 -66°	1.41
5	H9-N1-C2-O3 -179°; N1-C2-C4-C5 -179°; C4-C5-C6-C7 118°; C5-C6-C7-O8 175°; C6-C7-O8-H17 67°	1.51

NC(=O)/C=C\CCO

conformer	shape	ΔE (kcal/mol)
1	H9-N1-C2-O3 -4°; N1-C2-C4-C5 -157°; C4-C5-C6-C7 -96°; C5-C6-C7-O8 58°; C6-C7-O8-H17 29°; hydrogen bond O8-H···O3 1.90 Å	0.00
2	H9-N1-C2-O3 -6°; N1-C2-C4-C5 40°; C4-C5-C6-C7 -102°; C5-C6-C7-O8 60°; C6-C7-O8-H17 -75°; hydrogen bond N1-H···O8 2.03 Å	1.43
3	H9-N1-C2-O3 168°; N1-C2-C4-C5 -41°; C4-C5-C6-C7 107°; C5-C6-C7-O8 -68°; C6-C7-O8-H17 171°; hydrogen bond N1-H···O8 2.00 Å	1.70
4	H9-N1-C2-O3 8°; N1-C2-C4-C5 167°; C4-C5-C6-C7 87°; C5-C6-C7-O8 -179°; C6-C7-O8-H17 70°	2.75

CC(=O)[C@@H]1CO[C@@H](Cc2ccccc2)C1

conformer	shape	ΔE (kcal/mol)
1	C1-C2-C4-C5 -81°; O6-C7-C8-C9 66°; C7-C8-C9-C10 97°	0.00
2	C1-C2-C4-C5 -65°; O6-C7-C8-C9 66°; C7-C8-C9-C10 98°	0.06
3	C1-C2-C4-C5 -158°; O6-C7-C8-C9 179°; C7-C8-C9-C10 74°	0.74
4	C1-C2-C4-C5 -157°; O6-C7-C8-C9 64°; C7-C8-C9-C10 -77°	1.04
5	C1-C2-C4-C5 -62°; O6-C7-C8-C9 -177°; C7-C8-C9-C10 74°	1.38

CC(=O)[C@@H]1CO[C@H](Cc2ccccc2)C1

conformer	shape	ΔE (kcal/mol)
1	C1-C2-C4-C5 58°; O6-C7-C8-C9 -62°; C7-C8-C9-C10 81°	0.00
2	C1-C2-C4-C5 60°; O6-C7-C8-C9 180°; C7-C8-C9-C10 98°	1.15
3	C1-C2-C4-C5 -65°; O6-C7-C8-C9 -61°; C7-C8-C9-C10 78°	1.34
4	C1-C2-C4-C5 -66°; O6-C7-C8-C9 176°; C7-C8-C9-C10 96°	1.69
5	C1-C2-C4-C5 171°; O6-C7-C8-C9 -70°; C7-C8-C9-C10 -106°	1.72